Calculated conformers of CNC[C@@H]1CC[C@@H](S(=O)(=O)c2ccc(C)cc2)[C@@H]1N(O)CBr (gas phase, atoms numbered as in the SMILES, hydrogens last, ±0.4 kJ/mol)

conformer: shape | energy above the lowest (kJ/mol)
- 1: C1-N2-C3-C4 164°; N2-C3-C4-C5 43°; C6-C7-S8-O9 74°; C7-S8-C11-C12 -100°; C7-C18-N19-O20 -48°; hydrogen bond O20-H···N2 1.82 Å | 0.0
- 2: C1-N2-C3-C4 -100°; N2-C3-C4-C5 47°; C6-C7-S8-O9 -52°; C7-S8-C11-C12 91°; C7-C18-N19-O20 -50°; hydrogen bond O20-H···N2 1.82 Å | 5.4
- 3: C1-N2-C3-C4 162°; N2-C3-C4-C5 176°; C6-C7-S8-O9 -180°; C7-S8-C11-C12 -77°; C7-C18-N19-O20 -44°; hydrogen bond O20-H···N2 1.79 Å | 9.7
- 4: C1-N2-C3-C4 172°; N2-C3-C4-C5 180°; C6-C7-S8-O9 174°; C7-S8-C11-C12 89°; C7-C18-N19-O20 -59° | 13.3
- 5: C1-N2-C3-C4 -179°; N2-C3-C4-C5 -64°; C6-C7-S8-O9 55°; C7-S8-C11-C12 96°; C7-C18-N19-O20 -48° | 15.6